**Conformers (computed, gas phase, atoms numbered as in the SMILES, hydrogens last, machine-learned potential, ±0.4 kJ/mol)**

**CC(=O)N/C(C)=C\[C@@]1([C@](C)(B(O)O)c2ncsn2)CCNCS1**

conformer  shape                                                                                                                                                             relative energy (kJ/mol)
1          C1-C2-N4-C5 -177°; C2-N4-C5-C6 8°; C5-C7-C8-C9 90°; C7-C8-C9-C10 -63°; C8-C9-B11-O12 -85°; C7 on C8 axial; C9 on C8 equatorial; hydrogen bond O12-H···N15 1.92 Å  0.00
2          C1-C2-N4-C5 -14°; C2-N4-C5-C6 52°; C5-C7-C8-C9 83°; C7-C8-C9-C10 43°; C8-C9-B11-O12 -92°; C7 on C8 axial; C9 on C8 equatorial; hydrogen bond O12-H···N18 1.92 Å   22.85
3          C1-C2-N4-C5 171°; C2-N4-C5-C6 23°; C5-C7-C8-C9 80°; C7-C8-C9-C10 64°; C8-C9-B11-O12 -87°; hydrogen bond O12-H···N15 1.89 Å                                        25.46
4          C1-C2-N4-C5 177°; C2-N4-C5-C6 -20°; C5-C7-C8-C9 125°; C7-C8-C9-C10 -57°; C8-C9-B11-O12 137°                                                                       42.42
5          C1-C2-N4-C5 -180°; C2-N4-C5-C6 -41°; C5-C7-C8-C9 161°; C7-C8-C9-C10 -173°; C8-C9-B11-O12 107°                                                                     48.44

**C=C[C@@H](N/C=C/C(C)C)C1CCC1**

conformer  shape                                                                                        relative energy (kJ/mol)
1          C1-C2-C3-N4 -5°; C2-C3-N4-C5 -72°; C3-N4-C5-C6 -9°; C5-C6-C7-C8 -124°; C2-C3-C10-C11 167°    0.00
2          C1-C2-C3-N4 127°; C2-C3-N4-C5 -68°; C3-N4-C5-C6 -143°; C5-C6-C7-C8 121°; C2-C3-C10-C11 172°  0.78
3          C1-C2-C3-N4 -11°; C2-C3-N4-C5 -68°; C3-N4-C5-C6 -10°; C5-C6-C7-C8 115°; C2-C3-C10-C11 -62°   4.10
4          C1-C2-C3-N4 7°; C2-C3-N4-C5 -152°; C3-N4-C5-C6 19°; C5-C6-C7-C8 121°; C2-C3-C10-C11 167°     6.24
5          C1-C2-C3-N4 9°; C2-C3-N4-C5 -166°; C3-N4-C5-C6 17°; C5-C6-C7-C8 125°; C2-C3-C10-C11 -51°     7.32

**CC(=O)OC(=O)CC1CCC1**

conformer  shape                                                                    relative energy (kJ/mol)
1          C1-C2-O4-C5 154°; C2-O4-C5-O6 -32°; O4-C5-C7-C8 171°; C5-C7-C8-C9 -174°  0.00
2          C1-C2-O4-C5 -40°; C2-O4-C5-O6 -9°; O4-C5-C7-C8 -173°; C5-C7-C8-C9 71°    0.03
3          C1-C2-O4-C5 39°; C2-O4-C5-O6 11°; O4-C5-C7-C8 -172°; C5-C7-C8-C9 69°     0.07
4          C1-C2-O4-C5 172°; C2-O4-C5-O6 137°; O4-C5-C7-C8 -45°; C5-C7-C8-C9 -166°  1.33
5          C1-C2-O4-C5 179°; C2-O4-C5-O6 108°; O4-C5-C7-C8 170°; C5-C7-C8-C9 -170°  1.52

**C=C(C)C(=O)C[C@@H]1CO1**

conformer  shape                                                  relative energy (kJ/mol)
1          C1-C2-C4-O5 -179°; C2-C4-C6-C7 180°; C4-C6-C7-C8 -93°  0.00
2          C1-C2-C4-O5 -171°; C2-C4-C6-C7 -86°; C4-C6-C7-C8 159°  0.48
3          C1-C2-C4-O5 177°; C2-C4-C6-C7 -170°; C4-C6-C7-C8 154°  2.24
4          C1-C2-C4-O5 179°; C2-C4-C6-C7 -80°; C4-C6-C7-C8 -89°   3.31
5          C1-C2-C4-O5 168°; C2-C4-C6-C7 97°; C4-C6-C7-C8 32°     3.63